Enthalpies of isomers (computed, gas phase, 298.15 K):

C13H18N2 (±1 kJ/mol)

isomer: enthalpy above the lowest of these (kJ/mol)
- C/N=C(\Cc1ccc(N)cc1)C1CCC1: 0
- C/N=C(/Cc1ccc(N)cc1)C1CCC1: 2

C4H7NO3S (±0.8 kJ/mol)

- CS[C@@H](O)/C=C/[N+](=O)[O-]: 0
- CS[C@@H](O)/C=C\[N+](=O)[O-]: 16

C17H24N2O4 (±1.4 kJ/mol)

- OCC[C@]1(CO)CCC[C@H](C#CO/N=C\c2cnco2)CCC1: 0
- OCC[C@]1(CO)CCC[C@H](C#CO/N=C/c2cnco2)CCC1: 1
- OCC[C@]1(CO)CCC[C@@H](C#CO/N=C\c2cnco2)CCC1: 4
- OCC[C@]1(CO)CCC[C@@H](C#CO/N=C/c2cnco2)CCC1: 4

C4H9NO4 (±1.7 kJ/mol)

- O=C(NCO)OCCO: 0
- CO[C@@H](O)C(=O)OCN: 52
- CC[C@@H](O)[C@@H](O)[N+](=O)[O-]: 276
- O=NOC[C@@H](O)CCO: 305
- COC(C)(OC)[N+](=O)[O-]: 350

C6H12N2O3S (±0.9 kJ/mol)

- CO/C(C[S@@](C)=O)=N/CC(N)=O: 0
- CO/C(C[S@@](C)=O)=N\CC(N)=O: 11

C13H18N8O2S (±1.4 kJ/mol)

- CS(=O)(=O)[C@@H]1N[C@@H]2C[C@@H]2N1C#Cc1nnnn1/C=N/[C@@H]1CCCN1: 0
- CS(=O)(=O)[C@@H]1N[C@@H]2C[C@@H]2N1C#Cc1nnnn1/C=N\[C@H]1CCCN1: 22